Reaction enthalpies from bond strengths, computed (gas phase, 298.15 K, bond dissociation enthalpies in kJ/mol, ±3 kJ/mol)

CC(=O)C(N)C(=O)NCc1ccccc1 + N -> CC(=O)C(N)C(=O)NCN + c1ccccc1
Broken: C-C in CC(=O)C(N)C(=O)NCc1ccccc1 399.9, N-H in N 448.6
Formed: C-N in CC(=O)C(N)C(=O)NCN 343.7, C-H in c1ccccc1 471.0
ΔH = 848.5 - 814.7 = 33.8 kJ/mol

CN(C)c1cccc(S(=O)(=O)NCC2CC2)c1 + Cl -> ClCC1CC1 + CN(C)c1cccc(S(N)(=O)=O)c1
Broken: C-N in CN(C)c1cccc(S(=O)(=O)NCC2CC2)c1 366.7, Cl-H in Cl 431.1
Formed: C-Cl in ClCC1CC1 344.1, N-H in CN(C)c1cccc(S(N)(=O)=O)c1 442.3
ΔH = 797.8 - 786.4 = 11.4 kJ/mol

C#CCOC(=N)CC(=O)OC + OO -> COO + C#CCOC(=N)CC(=O)O
Broken: O-C in C#CCOC(=N)CC(=O)OC 423.6, O-O in OO 209.5
Formed: O-O in COO 184.3, C-O in C#CCOC(=N)CC(=O)O 457.9
ΔH = 633.1 - 642.2 = -9.1 kJ/mol

OCCc1c[nH]c2ccccc12 + Cl -> OCCCl + c1ccc2[nH]ccc2c1
Broken: C-C in OCCc1c[nH]c2ccccc12 468.0, Cl-H in Cl 431.1
Formed: C-Cl in OCCCl 360.0, C-H in c1ccc2[nH]ccc2c1 501.3
ΔH = 899.1 - 861.3 = 37.8 kJ/mol

CP(C)CC(O)C(O)c1ccco1 + ClCl -> CP(C)CC(O)Cl + OC(Cl)c1ccco1
Broken: C-C in CP(C)CC(O)C(O)c1ccco1 293.6, Cl-Cl in ClCl 242.0
Formed: C-Cl in CP(C)CC(O)Cl 346.4, C-Cl in OC(Cl)c1ccco1 282.6
ΔH = 535.6 - 629.0 = -93.4 kJ/mol

CC(=O)Oc1cnc(Cc2ccccc2)nc1 + N -> CC(=O)Oc1cnc(N)nc1 + Cc1ccccc1
Broken: C-C in CC(=O)Oc1cnc(Cc2ccccc2)nc1 379.7, N-H in N 448.6
Formed: C-N in CC(=O)Oc1cnc(N)nc1 465.8, C-H in Cc1ccccc1 374.7
ΔH = 828.3 - 840.5 = -12.2 kJ/mol